Conformers, calculated (gas phase, atoms numbered as in the SMILES, hydrogens last, from a machine-learned potential, ±0.1 kcal/mol)

**CCO[C@@H]1[C@@H](CC)N[C@H]2CC[C@H]3CC[C@@](Br)(C(F)F)[C@]321**

conformer: shape | relative energy (kcal/mol)
- 1: C1-C2-O3-C4 -174°; C2-O3-C4-C5 -155°; C4-C5-C6-C7 -66°; C14-C15-C17-F18 -41° | 0.00
- 2: C1-C2-O3-C4 -171°; C2-O3-C4-C5 -153°; C4-C5-C6-C7 178°; C14-C15-C17-F18 -58° | 0.15
- 3: C1-C2-O3-C4 82°; C2-O3-C4-C5 -156°; C4-C5-C6-C7 -71°; C14-C15-C17-F18 -58° | 0.86
- 4: C1-C2-O3-C4 -177°; C2-O3-C4-C5 -76°; C4-C5-C6-C7 177°; C14-C15-C17-F18 -57° | 0.89
- 5: C1-C2-O3-C4 -177°; C2-O3-C4-C5 -80°; C4-C5-C6-C7 -72°; C14-C15-C17-F18 -38° | 1.53

**CCO[C@@H]1[C@@H](CO)C[C@]1(F)NS(=O)(=O)c1nnon1**

- 1: C1-C2-O3-C4 -179°; C2-O3-C4-C5 -170°; C4-C5-C6-O7 52°; C5-C6-O7-H29 178°; C8-C9-N11-S12 79° | 0.00
- 2: C1-C2-O3-C4 -178°; C2-O3-C4-C5 -81°; C4-C5-C6-O7 47°; C5-C6-O7-H29 174°; C8-C9-N11-S12 73° | 0.79
- 3: C1-C2-O3-C4 -179°; C2-O3-C4-C5 -82°; C4-C5-C6-O7 165°; C5-C6-O7-H29 64°; C8-C9-N11-S12 74° | 2.37
- 4: C1-C2-O3-C4 81°; C2-O3-C4-C5 -162°; C4-C5-C6-O7 51°; C5-C6-O7-H29 83°; C8-C9-N11-S12 78° | 2.38
- 5: C1-C2-O3-C4 -73°; C2-O3-C4-C5 -157°; C4-C5-C6-O7 170°; C5-C6-O7-H29 66°; C8-C9-N11-S12 77° | 2.92

**CCO[C@@H]1[C@H](CO)C[C@@]1(F)NS(=O)(=O)c1nnon1**

- 1: C1-C2-O3-C4 177°; C2-O3-C4-C5 175°; C4-C5-C6-O7 72°; C5-C6-O7-H29 -65°; C8-C9-N11-S12 -65°; hydrogen bond O7-H···O3 2.12 Å | 0.00
- 2: C1-C2-O3-C4 -178°; C2-O3-C4-C5 -178°; C4-C5-C6-O7 61°; C5-C6-O7-H29 -72°; C8-C9-N11-S12 -71° | 1.25
- 3: C1-C2-O3-C4 174°; C2-O3-C4-C5 174°; C4-C5-C6-O7 -175°; C5-C6-O7-H29 73°; C8-C9-N11-S12 -62° | 1.65
- 4: C1-C2-O3-C4 -179°; C2-O3-C4-C5 -178°; C4-C5-C6-O7 -58°; C5-C6-O7-H29 64°; C8-C9-N11-S12 73°; hydrogen bond O7-H···O3 2.15 Å | 2.17
- 5: C1-C2-O3-C4 -74°; C2-O3-C4-C5 -154°; C4-C5-C6-O7 74°; C5-C6-O7-H29 -169°; C8-C9-N11-S12 173° | 2.85

**CCO[C@@H]1[C@@H](CO)CCC[C@H]1SC1CCCCCCC1**

- 1: C1-C2-O3-C4 -177°; C2-O3-C4-C5 -119°; C4-C5-C6-O7 62°; C5-C6-O7-H30 178°; C10-C11-S12-C13 -146°; O3 on C4 equatorial; C6 on C5 equatorial; S12 on C11 equatorial | 0.00
- 2: C1-C2-O3-C4 -174°; C2-O3-C4-C5 -127°; C4-C5-C6-O7 -74°; C5-C6-O7-H30 39°; C10-C11-S12-C13 -96°; O3 on C4 equatorial; C6 on C5 equatorial; S12 on C11 equatorial; hydrogen bond O7-H···O3 1.95 Å | 0.88
- 3: C1-C2-O3-C4 175°; C2-O3-C4-C5 -124°; C4-C5-C6-O7 62°; C5-C6-O7-H30 179°; C10-C11-S12-C13 54°; O3 on C4 equatorial; C6 on C5 equatorial; S12 on C11 equatorial | 1.29
- 4: C1-C2-O3-C4 86°; C2-O3-C4-C5 -136°; C4-C5-C6-O7 66°; C5-C6-O7-H30 -178°; C10-C11-S12-C13 -68°; O3 on C4 equatorial; C6 on C5 equatorial; S12 on C11 equatorial | 2.02
- 5: C1-C2-O3-C4 -175°; C2-O3-C4-C5 61°; C4-C5-C6-O7 -89°; C5-C6-O7-H30 170°; C10-C11-S12-C13 -153°; O3 on C4 equatorial; C6 on C5 equatorial; S12 on C11 equatorial | 2.80